Conformers (computed, gas phase, atoms numbered as in the SMILES, hydrogens last, ±0.4 kJ/mol)

NCc1ccccc1C(=O)[C@H]1CCc2ccccc21:

conformer: shape | relative energy (kJ/mol)
1: H20-N1-C2-C3 179°; N1-C2-C3-C4 141°; C7-C8-C9-O10 -52°; C8-C9-C11-C12 170° | 0.00
2: H20-N1-C2-C3 -72°; N1-C2-C3-C4 -89°; C7-C8-C9-O10 137°; C8-C9-C11-C12 -42°; hydrogen bond N1-H···O10 2.28 Å | 1.67
3: H20-N1-C2-C3 73°; N1-C2-C3-C4 90°; C7-C8-C9-O10 -143°; C8-C9-C11-C12 60°; hydrogen bond N1-H···O10 2.29 Å | 3.04
4: H20-N1-C2-C3 53°; N1-C2-C3-C4 -84°; C7-C8-C9-O10 -57°; C8-C9-C11-C12 174° | 3.27
5: H20-N1-C2-C3 58°; N1-C2-C3-C4 96°; C7-C8-C9-O10 -94°; C8-C9-C11-C12 -177° | 5.74

C#CCS(=O)(=O)NCCc1ccccc1:

1: C2-C3-S4-O5 67°; C3-S4-N7-C8 -63°; S4-N7-C8-C9 177°; N7-C8-C9-C10 -63°; C8-C9-C10-C11 98° | 0.00
2: C2-C3-S4-O5 171°; C3-S4-N7-C8 -105°; S4-N7-C8-C9 -82°; N7-C8-C9-C10 -57°; C8-C9-C10-C11 -82° | 1.90
3: C2-C3-S4-O5 59°; C3-S4-N7-C8 103°; S4-N7-C8-C9 -169°; N7-C8-C9-C10 -61°; C8-C9-C10-C11 -77° | 6.26
4: C2-C3-S4-O5 61°; C3-S4-N7-C8 -62°; S4-N7-C8-C9 -159°; N7-C8-C9-C10 -179°; C8-C9-C10-C11 -84° | 7.80

COC[Si](C)(C)c1ccc([C@H](Oc2ccccc2)N(C)C)cc1Br:

1: C1-O2-C3-Si4 179°; O2-C3-Si4-C5 -63°; C3-Si4-C7-C8 -119°; C9-C10-C11-O12 -178°; C10-C11-O12-C13 87° | 0.00
2: C1-O2-C3-Si4 179°; O2-C3-Si4-C5 -59°; C3-Si4-C7-C8 -2°; C9-C10-C11-O12 -2°; C10-C11-O12-C13 87° | 1.57
3: C1-O2-C3-Si4 93°; O2-C3-Si4-C5 -179°; C3-Si4-C7-C8 -5°; C9-C10-C11-O12 5°; C10-C11-O12-C13 87° | 9.58
4: C1-O2-C3-Si4 -177°; O2-C3-Si4-C5 -115°; C3-Si4-C7-C8 123°; C9-C10-C11-O12 -148°; C10-C11-O12-C13 162° | 14.39
5: C1-O2-C3-Si4 -97°; O2-C3-Si4-C5 -175°; C3-Si4-C7-C8 -114°; C9-C10-C11-O12 -148°; C10-C11-O12-C13 163° | 14.94

CCn1nnc2c(OCO)c(C#N)ccc21:

1: C1-C2-N3-N4 -96°; C6-C7-O8-C9 -14°; C7-O8-C9-O10 78°; O8-C9-O10-H24 -86°; hydrogen bond O10-H···N5 1.94 Å | 0.00
2: C1-C2-N3-N4 100°; C6-C7-O8-C9 -14°; C7-O8-C9-O10 77°; O8-C9-O10-H24 -86°; hydrogen bond O10-H···N5 1.93 Å | 0.02
3: C1-C2-N3-N4 -100°; C6-C7-O8-C9 39°; C7-O8-C9-O10 65°; O8-C9-O10-H24 67° | 17.66
4: C1-C2-N3-N4 -99°; C6-C7-O8-C9 -46°; C7-O8-C9-O10 -68°; O8-C9-O10-H24 -65° | 17.97

CC(=O)Oc1cc(CO)nc(C(C)(C)C)n1:

1: C1-C2-O4-C5 179°; C2-O4-C5-C6 -43°; C6-C7-C8-O9 -174°; C7-C8-O9-H23 -7°; N10-C11-C12-C13 2°; hydrogen bond O9-H···N10 1.99 Å | 0.00
2: C1-C2-O4-C5 170°; C2-O4-C5-C6 118°; C6-C7-C8-O9 -179°; C7-C8-O9-H23 -1°; N10-C11-C12-C13 -179°; hydrogen bond O9-H···N10 1.99 Å | 0.64
3: C1-C2-O4-C5 180°; C2-O4-C5-C6 -43°; C6-C7-C8-O9 -180°; C7-C8-O9-H23 -1°; N10-C11-C12-C13 -176°; hydrogen bond O9-H···N10 1.98 Å | 0.68

CC(C)(C)COC(=O)c1ccno1:

1: C1-C2-C5-O6 -61°; C2-C5-O6-C7 -180°; C5-O6-C7-O8 0°; O6-C7-C9-C10 180° | 0.00
2: C1-C2-C5-O6 178°; C2-C5-O6-C7 106°; C5-O6-C7-O8 1°; O6-C7-C9-C10 -178° | 1.88
3: C1-C2-C5-O6 180°; C2-C5-O6-C7 -180°; C5-O6-C7-O8 0°; O6-C7-C9-C10 0° | 3.28
4: C1-C2-C5-O6 -58°; C2-C5-O6-C7 -107°; C5-O6-C7-O8 -1°; O6-C7-C9-C10 -2° | 4.25